# Computed tautomeric equilibria (isolated molecules, 298.15 K, ±0.018 to 0.04 eV)

| tautomer A | tautomer B | ΔH (A to B) (eV) | ΔG (A to B) (eV) |
| --- | --- | --- | --- |
| N#CCC(=O)NCC=O | N#CC=C(O)NC=CO | 0.922 | 0.916 |
| N#CCC(=O)NCC=O | N#CCC(=O)NC=CO | 0.178 | 0.227 |
| N#CCC(=O)NCC=O | N#CC=C(O)NCC=O | 0.687 | 0.691 |
| N#CCC(=O)NCC=O | N#CCC(O)=NCC=O | 0.677 | 0.720 |
| O=C(O)CS(=O)(=O)NCCc1ccccc1 | O=S(=O)(C=C(O)O)NCCc1ccccc1 | 0.592 | 0.632 |
| CNCc1c(B(O)O)cnn1C(=O)Oc1nc(C#N)c([N+](=O)[O-])[nH]1 | CNCc1c(B(O)O)cnn1C(=O)OC1=NC([N+](=O)[O-])C(C#N)=N1 | 1.266 | 1.237 |
| CNCc1c(B(O)O)cnn1C(=O)Oc1nc(C#N)c([N+](=O)[O-])[nH]1 | CNCc1c(B(O)O)cnn1C(=O)OC1=NC(=[N+]([O-])O)C(C#N)=N1 | 1.031 | 1.023 |
| CNCc1c(B(O)O)cnn1C(=O)Oc1nc(C#N)c([N+](=O)[O-])[nH]1 | CNCc1c(B(O)O)cnn1C(=O)Oc1nc([N+](=O)[O-])c(C#N)[nH]1 | 0.300 | 0.264 |
| CC(=O)NCC(=O)OCCl | CC(=O)NC=C(O)OCCl | 0.806 | 0.864 |
| CC(=O)NCC(=O)OCCl | CC(O)=NC=C(O)OCCl | 1.355 | 1.398 |
| CC(=O)NCC(=O)OCCl | C=C(O)NC=C(O)OCCl | 2.140 | 2.168 |
| CC(=O)NCC(=O)OCCl | CC(O)=NCC(=O)OCCl | 0.595 | 0.663 |